A molecule relaxed and distorted, computed positions (Å). Atoms in the order of the SMILES, hydrogens last

OCCCc1cccc(-c2ccco2)c1

40.9 kcal/mol higher:
29
positions
O -3.298 0.406 -0.083
C -2.617 1.638 -0.033
C -2.287 1.912 1.346
C -1.368 0.813 2.064
C -0.056 0.696 1.340
C 0.910 1.598 1.589
C 2.150 1.421 0.896
C 2.360 0.445 0.061
C 1.266 -0.492 -0.254
C 1.419 -1.599 -1.138
C 2.534 -2.070 -1.882
C 2.029 -3.138 -2.642
C 0.690 -3.401 -2.272
O 0.324 -2.376 -1.396
C 0.064 -0.358 0.476
H -3.497 0.183 -0.980
H -1.697 1.446 -0.590
H -3.246 2.484 -0.488
H -1.739 2.966 1.377
H -3.210 2.077 1.905
H -1.193 1.257 3.164
H -2.049 0.004 2.159
H 0.800 2.399 2.249
H 2.960 2.074 1.104
H 3.227 0.269 -0.565
H 3.505 -1.657 -1.892
H 2.571 -3.777 -3.266
H -0.008 -4.008 -2.584
H -0.715 -0.994 0.268

Relaxed:
29
positions
O -3.330 0.411 -0.053
C -2.604 1.636 -0.062
C -2.269 1.988 1.370
C -1.414 0.923 2.066
C -0.095 0.708 1.376
C 0.969 1.584 1.589
C 2.172 1.412 0.914
C 2.329 0.366 0.016
C 1.275 -0.524 -0.210
C 1.439 -1.626 -1.148
C 2.500 -2.091 -1.867
C 2.028 -3.220 -2.607
C 0.719 -3.357 -2.282
O 0.342 -2.398 -1.398
C 0.071 -0.342 0.475
H -3.488 0.148 -0.960
H -1.687 1.532 -0.647
H -3.205 2.435 -0.507
H -1.741 2.944 1.374
H -3.197 2.123 1.926
H -1.237 1.234 3.096
H -1.970 -0.012 2.095
H 0.855 2.401 2.291
H 2.991 2.096 1.087
H 3.265 0.241 -0.510
H 3.497 -1.688 -1.866
H 2.586 -3.843 -3.281
H -0.047 -4.050 -2.578
H -0.749 -1.026 0.303